Calculated positions (Å) and forces (eV/Å, ±0.009), distorted molecules. Atoms in the order of the SMILES, hydrogens last

C=C[C@@H](CC(C)=O)OC(=O)CC1CC1:

Energy above the relaxed shape: 0.581 eV

30
positions, forces
C 0.844 -3.430 0.523 -0.018 -0.047 0.000
C -0.380 -2.915 0.432 0.121 0.046 0.012
C -0.697 -1.500 0.063 -0.324 0.042 -0.097
C -1.390 -0.747 1.191 0.038 0.064 -0.008
C -2.793 -1.236 1.473 -0.007 0.000 -0.016
C -3.508 -0.565 2.617 0.041 -0.017 -0.001
O -3.317 -2.104 0.809 0.005 -0.012 -0.006
O 0.539 -0.831 -0.247 1.183 -1.509 1.174
C 0.547 0.213 -0.991 -7.837 3.050 -2.759
O -0.600 0.708 -1.432 4.747 -1.831 1.694
C 1.811 0.808 -1.345 1.648 0.067 0.062
C 1.758 2.168 -1.974 -0.220 0.013 0.000
C 1.720 3.378 -1.089 -0.008 0.005 -0.025
C 2.964 3.056 -1.874 0.032 -0.029 0.024
H 1.723 -2.839 0.315 0.016 -0.001 0.007
H 0.982 -4.465 0.799 0.000 0.026 -0.007
H -1.252 -3.523 0.635 -0.015 0.031 -0.012
H -1.337 -1.477 -0.818 0.062 0.067 -0.008
H -1.463 0.311 0.926 0.015 -0.010 -0.043
H -0.796 -0.810 2.106 0.004 -0.010 0.025
H -4.498 -0.993 2.735 -0.004 -0.002 -0.007
H -2.936 -0.692 3.537 -0.011 0.008 -0.005
H -3.586 0.505 2.428 0.003 0.010 0.000
H 2.393 0.825 -0.423 0.339 0.085 -0.033
H 2.301 0.084 -2.002 0.204 0.035 -0.032
H 1.183 2.227 -2.886 -0.011 -0.022 0.034
H 1.746 3.215 -0.021 0.001 -0.003 0.002
H 1.122 4.219 -1.405 0.003 -0.031 0.010
H 3.208 3.683 -2.718 -0.013 -0.031 0.010
H 3.817 2.681 -1.327 0.009 0.006 0.003

CP(C)/C=N\OC(=O)Cc1ccccc1:

Energy above the relaxed shape: 2.354 eV

29
positions, forces
C -3.558 -0.073 -2.044 -1.891 -1.271 1.867
P -2.326 -0.297 -0.721 0.230 -2.958 -0.799
C -0.865 0.233 -1.629 3.980 -4.345 3.361
C -2.618 1.099 0.235 -3.182 3.533 1.315
N -1.949 1.524 1.247 -0.642 0.109 -0.232
O -0.917 0.651 1.433 3.470 0.747 2.276
C 0.101 1.197 2.450 -4.982 4.206 0.557
O -0.102 2.284 3.042 1.229 -4.419 -2.599
C 1.079 0.173 2.649 2.816 -0.666 -0.050
C 1.737 -0.312 1.409 0.006 -1.315 -3.915
C 2.537 0.510 0.565 -0.320 -0.925 1.590
C 3.113 0.067 -0.597 -1.149 -1.126 -1.205
C 2.760 -1.184 -1.179 -1.448 0.730 4.367
C 1.912 -2.056 -0.434 0.538 1.482 0.719
C 1.414 -1.588 0.826 0.449 0.417 -0.017
H -3.474 0.895 -2.362 0.248 2.496 -1.335
H -4.606 -0.133 -1.616 1.151 -0.289 -0.435
H -3.457 -0.771 -2.853 0.136 -0.347 -0.224
H 0.112 0.259 -0.830 -2.671 -0.329 -2.241
H -0.613 -0.450 -2.455 -0.136 0.283 0.419
H -0.957 1.163 -1.917 -0.508 4.786 -1.889
H -3.614 1.719 0.161 1.910 -1.189 -0.246
H 1.901 0.562 3.252 -0.421 0.043 0.510
H 0.675 -0.717 3.069 -0.713 -0.349 0.887
H 2.798 1.481 0.887 0.132 0.991 0.416
H 3.687 0.777 -1.155 0.446 0.061 -0.261
H 3.207 -1.463 -2.035 1.220 -1.008 -2.879
H 1.668 -3.075 -0.759 0.051 0.643 0.023
H 0.741 -2.241 1.371 0.052 0.011 0.021